**Conformers of C[S@@](=O)/C=C/[C@H]1C[C@H]1c1cccs1 (computed, isolated molecules, atoms numbered as in the SMILES, hydrogens last, ±0.1 kcal/mol)**

conformer: shape | relative energy (kcal/mol)
1: C1-S2-C4-C5 -113°; C4-C5-C6-C7 150°; C7-C8-C9-C10 -27° | 0.00
2: C1-S2-C4-C5 116°; C4-C5-C6-C7 -3°; C7-C8-C9-C10 -28° | 0.76
3: C1-S2-C4-C5 -117°; C4-C5-C6-C7 148°; C7-C8-C9-C10 134° | 0.78
4: C1-S2-C4-C5 120°; C4-C5-C6-C7 142°; C7-C8-C9-C10 -26° | 1.31
5: C1-S2-C4-C5 -119°; C4-C5-C6-C7 -7°; C7-C8-C9-C10 148° | 1.39